Computed bond strengths (gas phase, 298.15 K, from a machine-learned potential, ±2 kJ/mol)

CC(=O)OCCc1ccc(Cl)cc1

bond,radicals formed,bond dissociation enthalpy (kJ/mol)
C-H,CC(=O)OCCc1c[c]c(Cl)cc1 + hydrogen atom ([H]),478.8
C-H,CC(=O)OCCc1[c]cc(Cl)cc1 + hydrogen atom ([H]),472.0
C-C,[CH2]COC(C)=O + Clc1cc[c]cc1,438.3
C-O,acetyl radical (C[C]=O) + [O]CCc1ccc(Cl)cc1,419.4
C-H,CC(=O)O[CH]Cc1ccc(Cl)cc1 + hydrogen atom ([H]),412.2
C-H,[CH2]C(=O)OCCc1ccc(Cl)cc1 + hydrogen atom ([H]),412.1
C-Cl,CC(=O)OCCc1cc[c]cc1 + chlorine atom ([Cl]),406.4
C-C,methyl radical ([CH3]) + O=[C]OCCc1ccc(Cl)cc1,395.6
C-O,CC([O])=O + [CH2]Cc1ccc(Cl)cc1,375.8
C-H,CC(=O)OC[CH]c1ccc(Cl)cc1 + hydrogen atom ([H]),373.2
C-C,[CH2]OC(C)=O + [CH2]c1ccc(Cl)cc1,324.3

CC(=O)OCCc1ccc(N)cc1

bond,radicals formed,bond dissociation enthalpy (kJ/mol)
C-H,CC(=O)OCCc1c[c]c(N)cc1 + hydrogen atom ([H]),473.3
C-H,CC(=O)OCCc1[c]cc(N)cc1 + hydrogen atom ([H]),470.2
C-C,[CH2]COC(C)=O + Nc1cc[c]cc1,438.8
C-N,CC(=O)OCCc1cc[c]cc1 + amino radical ([NH2]),435.4
C-O,acetyl radical (C[C]=O) + Nc1ccc(CC[O])cc1,418.9
C-H,CC(=O)O[CH]Cc1ccc(N)cc1 + hydrogen atom ([H]),412.6
C-H,[CH2]C(=O)OCCc1ccc(N)cc1 + hydrogen atom ([H]),412.1
C-C,methyl radical ([CH3]) + Nc1ccc(CCO[C]=O)cc1,393.4
N-H,CC(=O)OCCc1ccc([NH])cc1 + hydrogen atom ([H]),378.1
C-O,CC([O])=O + [CH2]Cc1ccc(N)cc1,376.8
C-H,CC(=O)OC[CH]c1ccc(N)cc1 + hydrogen atom ([H]),368.3
C-C,[CH2]OC(C)=O + [CH2]c1ccc(N)cc1,321.9

CC(=O)OCCc1ccco1

bond,radicals formed,bond dissociation enthalpy (kJ/mol)
C-H,CC(=O)OCCc1[c]cco1 + hydrogen atom ([H]),502.2
C-H,CC(=O)OCCc1c[c]co1 + hydrogen atom ([H]),501.3
C-H,CC(=O)OCCc1cc[c]o1 + hydrogen atom ([H]),501.1
C-C,[CH2]COC(C)=O + [c]1ccco1,473.9
C-O,acetyl radical (C[C]=O) + [O]CCc1ccco1,419.1
C-H,CC(=O)O[CH]Cc1ccco1 + hydrogen atom ([H]),414.7
C-H,[CH2]C(=O)OCCc1ccco1 + hydrogen atom ([H]),413.1
C-C,methyl radical ([CH3]) + O=[C]OCCc1ccco1,393.5
C-O,CC([O])=O + [CH2]Cc1ccco1,376.6
C-H,CC(=O)OC[CH]c1ccco1 + hydrogen atom ([H]),358.1
C-C,[CH2]OC(C)=O + [CH2]c1ccco1,312.1